Geometry, calculated (gas phase, Å, at the energy minimum)

17
C6H7FN2O
F 0.01 -2.34 1.94
C -1.06 -0.43 1.27
H -2.02 1.19 0.32
C -0.26 0.66 -0.86
H -0.47 1.60 1.06
N 0.16 -1.10 1.32
H -0.85 -0.00 -1.51
C 1.10 0.02 -0.61
O -2.03 -0.78 1.89
C 0.92 -1.31 0.09
H 1.88 -1.74 0.37
C -0.12 1.94 -1.56
C -0.99 0.85 0.47
N 0.01 2.95 -2.10
H 0.39 -2.03 -0.55
H 1.63 -0.15 -1.55
H 1.71 0.68 -0.00

Structure: N#C[C@H]1CCN(F)C(=O)C1